**Fish of single atoms of H, H14, calculated**

Start (Å):
H (2.58, 0.62, -0.00); H (1.36, 1.17, -0.05); H (0.31, 1.88, 0.12); H (-0.78, 1.00, -0.08); H (-1.85, 0.31, 0.08); H (-2.95, -0.57, 0.11); H (-3.70, -1.31, 0.08); H (-3.76, 0.12, -0.02); H (-3.76, 1.30, 0.14); H (-2.92, 0.58, -0.02); H (-0.89, -1.16, 0.02); H (0.26, -1.85, -0.05); H (1.43, -1.18, 0.11); H (2.56, -0.56, 0.05)

Relaxed: 7 H2 (hydrogen)
Energy released: 1429 kJ/mol, ±2%

---

**Ladder of single atoms of S, S17**

Start (Å):
S -0.06 0.07 -0.05
S -0.03 1.76 -0.08
S 0.09 3.51 0.04
S 0.02 5.35 -0.10
S -0.07 6.91 -0.00
S -0.01 8.73 0.01
S 0.14 10.51 0.01
S 3.71 0.00 -0.19
S 3.68 1.78 -0.01
S 3.72 3.50 0.00
S 3.71 5.27 0.02
S 3.83 7.07 0.01
S 3.62 8.72 -0.03
S 3.58 10.50 0.05
S 1.85 1.98 0.07
S 1.85 5.54 0.03
S 1.83 8.91 0.01

Relaxed: S6, S5 and 2 S3
Energy released: 43.1 eV, ±2%

Heated to 2200 K, 1.5 ps at each temperature: S5, 2 S3 and 3 S2

---

**Spiral of single atoms of O, O29**

Start (Å):
O (-0.37, 0.71, -0.10); O (-1.19, 0.04, 0.07); O (-1.02, -1.34, -0.11); O (0.06, -1.75, 0.10); O (1.24, -1.54, -0.04); O (2.24, -0.70, 0.09); O (2.47, 0.49, 0.03); O (2.06, 1.61, -0.06); O (1.29, 2.48, -0.04); O (-0.02, 2.91, 0.02); O (-1.27, 2.77, -0.04); O (-2.30, 2.37, 0.11); O (-3.19, 1.44, -0.05); O (-3.48, 0.12, -0.05); O (-3.58, -1.02, 0.07); O (-3.29, -2.20, -0.07); O (-2.32, -3.31, -0.07); O (-1.40, -3.88, -0.04); O (-0.13, -4.20, 0.01); O (0.98, -4.23, 0.00); O (2.39, -3.86, -0.08); O (3.30, -3.08, 0.08); O (4.22, -2.23, 0.10); O (4.66, -1.12, -0.00); O (4.68, 0.22, 0.07); O (4.73, 1.51, -0.00); O (4.28, 2.70, -0.04); O (3.49, 3.49, 0.00); O (2.74, 4.55, 0.04)

Relaxed: 5 O3 and 7 O2
Energy released: 83.1 eV, ±2%

Relaxed positions (Å):
O (0.25, 0.61, -1.59); O (-0.58, -0.07, -1.03); O (-1.50, -3.11, -0.88); O (-0.93, -2.97, 0.24); O (0.34, -2.91, 0.24); O (2.50, -0.72, 0.41); O (2.90, 0.41, 0.23); O (2.66, 3.30, -0.97); O (1.52, 3.20, -0.41); O (1.50, 3.12, 0.85); O (-1.48, 2.23, 0.88); O (-2.59, 1.61, 0.92); O (-3.27, 1.60, -0.16); O (-3.46, -1.37, 0.71); O (-4.18, -1.46, -0.33); O (-3.66, -1.07, -1.42); O (-4.46, -4.59, -0.14); O (-3.56, -5.40, -0.02); O (-0.45, -6.01, -0.33); O (0.38, -6.88, -0.38); O (2.74, -4.83, -0.39); O (3.30, -3.76, -0.27); O (5.56, -1.76, 0.15); O (5.97, -0.63, 0.31); O (5.40, 2.33, 0.68); O (5.49, 3.52, 0.88); O (4.60, 6.63, 0.91); O (3.75, 5.98, 0.23); O (2.56, 5.94, 0.68)

---

**Tree of single atoms of Al and O, Al6O6**

Start (Å):
O 0.01 -0.09 0.02
Al -0.19 1.73 0.12
O 0.07 3.51 0.01
Al 0.03 5.31 0.03
O -0.04 6.99 0.10
Al 0.05 8.81 -0.02
O -3.73 3.79 -0.01
Al -1.82 3.20 -0.06
O 1.97 3.05 0.03
Al 3.77 3.75 0.01
O -2.46 6.93 0.11
Al 2.61 7.05 -0.09

Relaxed: Al6O6
Energy released: 25.8 eV, ±2%

Relaxed positions (Å):
O (1.11, 1.27, 0.18); Al (0.57, 2.85, 0.10); O (-1.05, 3.28, 0.30); Al (1.15, 5.79, -0.27); O (2.24, 7.03, -0.52); Al (-4.94, 5.57, 0.56); O (-3.30, 5.20, 0.39); Al (-1.67, 4.85, 0.21); O (1.61, 4.16, -0.18); Al (1.72, -0.30, 0.24); O (-0.51, 6.05, -0.07); Al (3.36, 8.28, -0.71)

---

**Tree of single atoms of N, N12**

Start (Å):
N (0.03, 0.11, -0.01); N (-0.03, 1.26, -0.04); N (0.03, 2.70, -0.02); N (-0.08, 4.02, -0.06); N (0.03, 5.26, -0.06); N (-0.09, 6.61, 0.04); N (-2.90, 2.79, 0.00); N (-1.36, 2.32, -0.14); N (1.40, 2.29, 0.14); N (2.87, 2.69, 0.02); N (-1.84, 5.19, 0.05); N (1.90, 5.10, -0.02)

Relaxed: 5 N2 (nitrogen) and 2 N
Energy released: 3165 kJ/mol, ±2%

---

**Tree of single atoms of Si, Si12**

Start (Å):
Si (0.01, 0.07, 0.13); Si (0.10, 1.99, -0.11); Si (-0.01, 4.21, 0.02); Si (-0.02, 6.22, 0.06); Si (-0.03, 8.42, 0.09); Si (0.03, 10.45, 0.04); Si (-4.40, 4.50, 0.01); Si (-2.28, 3.65, 0.03); Si (2.27, 3.85, 0.01); Si (4.48, 4.52, 0.05); Si (-2.93, 8.13, -0.01); Si (3.06, 8.25, 0.10)

Relaxed: Si12
Energy released: 359 kcal/mol, ±2%

Relaxed positions (Å):
Si (0.47, 1.58, 1.89); Si (-1.01, 2.87, 0.67); Si (1.22, 5.59, -0.08); Si (-0.20, 6.71, -1.83); Si (-1.46, 7.64, 0.13); Si (-0.47, 9.48, 0.96); Si (-0.89, 5.17, 0.95); Si (-0.55, 4.26, -1.34); Si (1.54, 2.83, 0.39); Si (3.14, 4.29, -0.18); Si (-2.44, 5.86, -1.01); Si (0.94, 7.99, -0.12)